Conformers (calculated, gas phase, atoms numbered as in the SMILES, hydrogens last, machine-learned potential, ±0.4 kJ/mol):

**CC(=O)Nc1cccc(C(C)=O)c1/C=C/c1cn[nH]c1C**

| conformer | shape | ΔE (kJ/mol) |
| --- | --- | --- |
| 1 | C1-C2-N4-C5 -178°; C2-N4-C5-C6 -4°; C8-C9-C10-C11 12°; C9-C13-C14-C15 117°; C14-C15-C16-C17 -162° | 0.00 |
| 2 | C1-C2-N4-C5 -180°; C2-N4-C5-C6 -3°; C8-C9-C10-C11 12°; C9-C13-C14-C15 117°; C14-C15-C16-C17 -162° | 0.51 |
| 3 | C1-C2-N4-C5 179°; C2-N4-C5-C6 -5°; C8-C9-C10-C11 9°; C9-C13-C14-C15 119°; C14-C15-C16-C17 8° | 5.54 |
| 4 | C1-C2-N4-C5 -179°; C2-N4-C5-C6 -21°; C8-C9-C10-C11 123°; C9-C13-C14-C15 -46°; C14-C15-C16-C17 -2° | 6.97 |
| 5 | C1-C2-N4-C5 -180°; C2-N4-C5-C6 -21°; C8-C9-C10-C11 126°; C9-C13-C14-C15 -47°; C14-C15-C16-C17 167° | 10.64 |

**CO[C@@H](C)CCCc1ccccc1**

| conformer | shape | ΔE (kJ/mol) |
| --- | --- | --- |
| 1 | C1-O2-C3-C4 172°; O2-C3-C5-C6 -57°; C3-C5-C6-C7 166°; C5-C6-C7-C8 -65°; C6-C7-C8-C9 -70° | 0.00 |
| 2 | C1-O2-C3-C4 76°; O2-C3-C5-C6 61°; C3-C5-C6-C7 179°; C5-C6-C7-C8 -64°; C6-C7-C8-C9 106° | 0.11 |

**O=C(Nc1nnsn1)[C@@]1(/C=N/c2cnc(SCO)s2)CNCS1**

| conformer | shape | ΔE (kJ/mol) |
| --- | --- | --- |
| 1 | O1-C2-N3-C4 0°; C2-N3-C4-N5 172°; O1-C2-C9-C10 -29°; C2-C9-C10-N11 135°; C10-N11-C12-C13 -178°; hydrogen bond O18-H···N14 2.09 Å | 0.00 |
| 2 | O1-C2-N3-C4 0°; C2-N3-C4-N5 -37°; O1-C2-C9-C10 -26°; C2-C9-C10-N11 134°; C10-N11-C12-C13 178°; hydrogen bond O18-H···N14 2.09 Å | 6.45 |
| 3 | O1-C2-N3-C4 0°; C2-N3-C4-N5 -34°; O1-C2-C9-C10 -26°; C2-C9-C10-N11 134°; C10-N11-C12-C13 42°; hydrogen bond O18-H···N14 2.07 Å | 14.53 |
| 4 | O1-C2-N3-C4 -2°; C2-N3-C4-N5 -33°; O1-C2-C9-C10 -25°; C2-C9-C10-N11 133°; C10-N11-C12-C13 40°; hydrogen bond O18-H···N14 2.09 Å | 14.57 |
| 5 | O1-C2-N3-C4 -1°; C2-N3-C4-N5 166°; O1-C2-C9-C10 -154°; C2-C9-C10-N11 -16°; C10-N11-C12-C13 37°; hydrogen bond N3-H···N11 1.88 Å; hydrogen bond N21-H···O1 2.26 Å | 22.04 |

**O=C(Nc1nnsn1)[C@@]1(/C=N\c2cnc(SCO)s2)CNCS1**

| conformer | shape | ΔE (kJ/mol) |
| --- | --- | --- |
| 1 | O1-C2-N3-C4 12°; C2-N3-C4-N5 -180°; O1-C2-C9-C10 -132°; C2-C9-C10-N11 25°; C10-N11-C12-C13 57°; hydrogen bond O18-H···N14 2.08 Å | 0.00 |
| 2 | O1-C2-N3-C4 -23°; C2-N3-C4-N5 -163°; O1-C2-C9-C10 161°; C2-C9-C10-N11 -41°; C10-N11-C12-C13 146°; hydrogen bond O18-H···N14 2.09 Å | 14.85 |
| 3 | O1-C2-N3-C4 3°; C2-N3-C4-N5 19°; O1-C2-C9-C10 -61°; C2-C9-C10-N11 -44°; C10-N11-C12-C13 100°; hydrogen bond O18-H···N14 2.07 Å | 16.63 |
| 4 | O1-C2-N3-C4 -1°; C2-N3-C4-N5 44°; O1-C2-C9-C10 -139°; C2-C9-C10-N11 70°; C10-N11-C12-C13 -66°; hydrogen bond O18-H···N14 2.08 Å | 20.67 |
| 5 | O1-C2-N3-C4 22°; C2-N3-C4-N5 165°; O1-C2-C9-C10 -124°; C2-C9-C10-N11 16°; C10-N11-C12-C13 -129°; hydrogen bond O18-H···N14 2.07 Å | 35.79 |

**C=CCCC(=C=O)Oc1ccccc1**

| conformer | shape | ΔE (kJ/mol) |
| --- | --- | --- |
| 1 | C1-C2-C3-C4 112°; C2-C3-C4-C5 -67°; C3-C4-C5-C6 114°; C4-C5-O8-C9 -78°; C5-O8-C9-C10 166° | 0.00 |
| 2 | C1-C2-C3-C4 126°; C2-C3-C4-C5 -75°; C3-C4-C5-C6 115°; C4-C5-O8-C9 102°; C5-O8-C9-C10 -166° | 1.79 |
| 3 | C1-C2-C3-C4 -8°; C2-C3-C4-C5 -74°; C3-C4-C5-C6 117°; C4-C5-O8-C9 99°; C5-O8-C9-C10 -174° | 3.13 |
| 4 | C1-C2-C3-C4 -117°; C2-C3-C4-C5 177°; C3-C4-C5-C6 122°; C4-C5-O8-C9 98°; C5-O8-C9-C10 14° | 3.49 |

**CC(=O)[C@@H]1C[C@@H]1/C=C/CO**

| conformer | shape | ΔE (kJ/mol) |
| --- | --- | --- |
| 1 | C1-C2-C4-C5 -163°; C5-C6-C7-C8 149°; C7-C8-C9-O10 119°; C8-C9-O10-H22 -55° | 0.00 |
| 2 | C1-C2-C4-C5 -165°; C5-C6-C7-C8 149°; C7-C8-C9-O10 123°; C8-C9-O10-H22 170° | 5.36 |
| 3 | C1-C2-C4-C5 -172°; C5-C6-C7-C8 19°; C7-C8-C9-O10 8°; C8-C9-O10-H22 63° | 8.78 |
| 4 | C1-C2-C4-C5 -177°; C5-C6-C7-C8 3°; C7-C8-C9-O10 -8°; C8-C9-O10-H22 -62° | 9.33 |